# Spring of single atoms of Na, Na24, computed

Start (Å):
Na 2.78 2.13 0.51
Na 0.96 3.48 0.85
Na -1.28 3.28 1.40
Na -3.05 1.84 1.92
Na -3.58 -0.20 2.44
Na -2.58 -2.33 2.87
Na -0.69 -3.58 3.35
Na 1.56 -3.23 3.74
Na 3.13 -1.53 4.33
Na 3.60 0.63 4.73
Na 2.40 2.66 5.28
Na 0.28 3.47 5.79
Na -1.90 3.10 6.24
Na -3.34 1.33 6.60
Na -3.39 -0.87 7.19
Na -2.22 -2.90 7.64
Na -0.09 -3.55 8.14
Na 2.08 -2.84 8.69
Na 3.33 -0.97 9.16
Na 3.29 1.14 9.61
Na 1.84 3.03 10.00
Na -0.23 3.48 10.48
Na -2.40 2.77 11.00
Na -3.54 0.68 11.54

Relaxed: Na24
Energy released: 478 kcal/mol, ±2%

Heated to 2200 K, 1.5 ps at each temperature: Na17, Na3, Na2 and 2 Na